## Reaction energies (calculated, gas phase, 298.15 K, ±0.04 eV)

reaction,type,ΔH (eV),Gibbs energy of reaction (eV)
CC(C)N1CCC(c2ccccc2)C1 + nitric acid (O[N+](=O)[O-]) = CC(C)N1CCC(c2cccc([N+](=O)[O-])c2)C1 + water (O),nitration of the aromatic ring with nitric acid,-1.329,-1.261
CC(C)N1CCC(c2ccccc2)C1 + chlorine (ClCl) = CC(C)N1CCC(c2ccc(Cl)cc2)C1 + hydrogen chloride (Cl),chlorination of the aromatic ring,-1.288,-1.262
CCOc1cccc(-c2ccccc2)c1 + chlorine (ClCl) = CCOc1cccc(-c2cccc(Cl)c2)c1 + hydrogen chloride (Cl),chlorination of the aromatic ring,-1.280,-1.250
CCOc1cccc(-c2ccccc2)c1 + chlorine (ClCl) = ClCCOc1cccc(-c2ccccc2)c1 + hydrogen chloride (Cl),chlorination of a saturated carbon,-1.169,-1.146
C1CC2CNCC12 + chlorine (ClCl) = ClC1CC2CNCC12 + hydrogen chloride (Cl),chlorination of a saturated carbon,-1.387,-1.352
C1CC2CNCC12 + hydrogen ([H][H]) = C1CCCNCC1,opening of the four-membered ring with hydrogen,-1.299,-0.934